Computed bonds broken and formed (gas phase, 298.15 K, bond dissociation enthalpies in kcal/mol, ±0.6 kcal/mol)

CC(=O)CCC(C=O)c1ccc(F)cc1 + BrBr -> CC(=O)CCC(Br)C=O + Fc1ccc(Br)cc1: ΔH -3.4 kcal/mol
  broken: C-C in CC(=O)CCC(C=O)c1ccc(F)cc1 93.5, Br-Br in BrBr 46.0
  formed: C-Br in CC(=O)CCC(Br)C=O 60.7, C-Br in Fc1ccc(Br)cc1 82.2

CC(=O)CCC(C=O)c1ccc([N+](=O)[O-])cc1 + C -> CC(C=O)c1ccc([N+](=O)[O-])cc1 + CCC(C)=O: ΔH 4.1 kcal/mol
  broken: C-C in CC(=O)CCC(C=O)c1ccc([N+](=O)[O-])cc1 73.8, C-H in C 104.7
  formed: C-C in CC(C=O)c1ccc([N+](=O)[O-])cc1 72.7, C-H in CCC(C)=O 101.7

CC(=O)OC(C=O)CC1CCC1 + ClCl -> ClCC1CCC1 + CC(=O)OC(Cl)C=O: ΔH -17.3 kcal/mol
  broken: C-C in CC(=O)OC(C=O)CC1CCC1 79.3, Cl-Cl in ClCl 57.8
  formed: C-Cl in ClCC1CCC1 84.4, C-Cl in CC(=O)OC(Cl)C=O 70.0